Isomers (calculated, gas phase, 298.15 K)

C10H4N4O2S (±0.3 kcal/mol)

isomer	relative enthalpy (kcal/mol)
N#Cc1nc(O)c2cc(C#C/C=N/O)sc2n1	0.4
N#Cc1nc(O)c2cc(C#C/C=N\O)sc2n1	0.0

C11H15O2P (±0.6 kcal/mol)

isomer	relative enthalpy (kcal/mol)
COC(=O)Cc1ccc(P(C)C)cc1	0.0
C=C(CO/C=C/P(C)C)c1ccco1	52.2

C8H13ClN4O2S2 (±0.3 kcal/mol)

isomer	relative enthalpy (kcal/mol)
CNCS[C@@]1(Cl)CCOC[C@@H]1Oc1nnsn1	0.0
CNCS[C@@]1(Cl)CCOC[C@H]1Oc1nnsn1	1.3

C14H27N3OS3 (±0.3 kcal/mol)

isomer	relative enthalpy (kcal/mol)
CS[C@@H]1CS[C@H]2NCC[C@@](CO[C@@]3(C)CCSC3)(NN)[C@@H]21	7.8
CS[C@@H]1CS[C@@H]2NCC[C@@](CO[C@@]3(C)CCSC3)(NN)[C@@H]12	3.4
CS[C@@H]1CS[C@@H]2NCC[C@](CO[C@@]3(C)CCSC3)(NN)[C@H]12	4.8
CS[C@@H]1CS[C@@H]2NCC[C@@](CO[C@@]3(C)CCSC3)(NN)[C@H]12	0.0

C12H12N2O (±0.2 kcal/mol)

isomer	relative enthalpy (kcal/mol)
N#CC/C=C/C(=O)Cc1ccc(N)cc1	0.0
N#CC/C=C\C(=O)Cc1ccc(N)cc1	1.5

C5H6N2O (±0.18 kcal/mol)

isomer	relative enthalpy (kcal/mol)
O/N=C\n1cccc1	0.5
O/N=C/n1cccc1	0.0

C11H18N4O2S (±0.3 kcal/mol)

isomer	relative enthalpy (kcal/mol)
O=S(=O)(Nc1ccn[nH]1)[C@@]12CC[C@H]1CCCCN2	5.8
O=S(=O)(Nc1ccn[nH]1)[C@@]12CC[C@@H]1CCCCN2	0.0

C5H5ClN2 (±0.4 kcal/mol)

isomer	relative enthalpy (kcal/mol)
Nc1cccnc1Cl	5.3
Nc1ncccc1Cl	1.3
Nc1cccc(Cl)n1	0.0
C=Cc1cc(Cl)n[nH]1	32.6
Cc1ccc(Cl)nn1	30.7
Cc1cncnc1Cl	8.0
Cc1cnc(Cl)nc1	10.1
ClCc1ncccn1	11.8
C=Cc1cc(Cl)[nH]n1	33.2
Nc1cc(Cl)ccn1	1.5
Nc1cncc(Cl)c1	8.9
Nc1ccncc1Cl	5.0